Interaction energies, calculated (isolated molecules, molecules kept rigid in the shapes that they have in contact, zero with the same shapes far apart, from a machine-learned potential, ±0.004 eV)

CC[C@@H](Cl)CF and fluorobenzene (Fc1ccccc1), Cl···C

| distance (Å) | interaction energy (eV) |
| --- | --- |
| 3.32 | -0.072 |
| 3.52 | -0.156 |
| 3.72 | -0.175 |
| 3.92 | -0.164 |
| 4.12 | -0.143 |
| 4.42 | -0.108 |
| 4.72 | -0.079 |
| 5.22 | -0.046 |
| 5.72 | -0.027 |
| 6.72 | -0.011 |
| 7.72 | -0.005 |
| 9.72 | -0.001 |

C[S@@](=O)[C@@H](O)Cl and methylamine (CN), H···N

| distance (Å) | interaction energy (eV) |
| --- | --- |
| 1.32 | -0.210 |
| 1.52 | -0.555 |
| 1.72 | -0.629 |
| 1.92 | -0.590 |
| 2.12 | -0.512 |
| 2.42 | -0.386 |
| 2.72 | -0.282 |
| 3.22 | -0.166 |
| 3.72 | -0.101 |
| 4.72 | -0.043 |
| 5.72 | -0.020 |
| 7.72 | -0.007 |

FN1CCCO1 and thiophene (c1ccsc1), C···S

| distance (Å) | interaction energy (eV) |
| --- | --- |
| 3.55 | -0.110 |
| 3.75 | -0.171 |
| 3.95 | -0.185 |
| 4.15 | -0.176 |
| 4.35 | -0.158 |
| 4.65 | -0.126 |
| 4.95 | -0.098 |
| 5.45 | -0.063 |
| 5.95 | -0.042 |
| 6.95 | -0.019 |
| 7.95 | -0.011 |
| 9.95 | -0.004 |

PC[C@@H]1CO1 and ethylene oxide (C1CO1), O···C

| distance (Å) | interaction energy (eV) |
| --- | --- |
| 2.84 | -0.109 |
| 3.04 | -0.208 |
| 3.24 | -0.230 |
| 3.44 | -0.217 |
| 3.64 | -0.191 |
| 3.94 | -0.148 |
| 4.24 | -0.111 |
| 4.74 | -0.068 |
| 5.24 | -0.043 |
| 6.24 | -0.019 |
| 7.24 | -0.010 |
| 9.24 | -0.004 |

pyridine (c1ccncc1) and acetic acid (CC(=O)O), N···H

| distance (Å) | interaction energy (eV) |
| --- | --- |
| 1.35 | -0.144 |
| 1.55 | -0.496 |
| 1.75 | -0.570 |
| 1.95 | -0.531 |
| 2.15 | -0.455 |
| 2.45 | -0.335 |
| 2.75 | -0.239 |
| 3.25 | -0.136 |
| 3.75 | -0.079 |
| 4.75 | -0.031 |
| 5.75 | -0.013 |
| 7.75 | -0.004 |

Brc1cncs1 and methanethiol (CS), N···S

| distance (Å) | interaction energy (eV) |
| --- | --- |
| 3.16 | -0.073 |
| 3.36 | -0.147 |
| 3.56 | -0.164 |
| 3.76 | -0.154 |
| 3.96 | -0.134 |
| 4.26 | -0.102 |
| 4.56 | -0.075 |
| 5.06 | -0.044 |
| 5.56 | -0.026 |
| 6.56 | -0.010 |
| 7.56 | -0.005 |
| 9.56 | -0.001 |